# Computed bonds broken and formed (gas phase, 298.15 K, bond dissociation enthalpies in kJ/mol, ±2 kJ/mol)

C#CCOC(=O)NCCO + hydrogen fluoride (F) -> OCF + C#CCOC(=O)NC
Broken: C-C in C#CCOC(=O)NCCO 344.2, F-H in hydrogen fluoride (F) 570.3
Formed: C-F in OCF 487.8, C-H in C#CCOC(=O)NC 394.1
ΔH = 914.5 - 881.9 = 32.6 kJ/mol

CO[SiH2]C1CO1 + chloromethane (CCl) -> methane (C) + CO[SiH2]C1OC1Cl
Broken: H-C in CO[SiH2]C1CO1 433.7, C-Cl in chloromethane (CCl) 349.7
Formed: H-C in methane (C) 438.0, C-Cl in CO[SiH2]C1OC1Cl 373.0
ΔH = 783.4 - 811.0 = -27.6 kJ/mol